Computed vibrations (gas phase, harmonic)

O[C@H]1CC[C@]2(F)SCO[C@H]2[C@@H]1OCc1nnn[nH]1, C9H13FN4O3S

Frequencies (harmonic, cm-1): 26, 55, 77, 96, 114, 140, 147, 204, 223, 236, 238, 264, 294, 300, 307, 340, 382, 411, 447, 475, 509, 541, 551, 583, 644, 675, 723, 734, 737, 788, 812, 861, 891, 926, 965, 987, 998, 1004, 1025, 1045, 1056, 1081, 1089, 1098, 1108, 1116, 1127, 1143, 1156, 1161, 1184, 1223, 1230, 1263, 1271, 1276, 1300, 1312, 1333, 1345, 1346, 1363, 1371, 1384, 1398, 1401, 1431, 1453, 1480, 1489, 1501, 1507, 1515, 1600, 2990, 3012, 3047, 3053, 3054, 3066, 3073, 3109, 3122, 3126, 3155, 3492, 3850
Zero-point energy: 151.6 kcal/mol
Entropy at 298.15 K (vibrations below 60 cm^-1 counted as 60): 526.8 J/(mol K)
Rotational constants (GHz): 0.757, 0.240, 0.205

O[C@H]1CC[C@]2(F)SCO[C@@H]2[C@H]1OCc1nnn[nH]1, C9H13FN4O3S

Frequencies (harmonic, cm-1): 32, 46, 60, 96, 103, 134, 149, 183, 208, 245, 278, 290, 293, 311, 325, 388, 417, 438, 483, 494, 524, 547, 605, 621, 660, 667, 719, 736, 750, 766, 796, 865, 891, 929, 955, 966, 971, 982, 1001, 1037, 1063, 1074, 1078, 1083, 1090, 1102, 1108, 1132, 1148, 1158, 1194, 1229, 1243, 1256, 1263, 1277, 1300, 1311, 1326, 1347, 1360, 1368, 1374, 1386, 1394, 1396, 1424, 1438, 1480, 1483, 1497, 1502, 1526, 1598, 3002, 3027, 3047, 3052, 3061, 3070, 3112, 3112, 3115, 3122, 3136, 3523, 3805
Zero-point energy: 151.7 kcal/mol
Entropy at 298.15 K (vibrations below 60 cm^-1 counted as 60): 524.4 J/(mol K)
Rotational constants (GHz): 0.653, 0.300, 0.238

O[C@H]1CC[C@]2(F)SCO[C@@H]2[C@@H]1OCc1nnn[nH]1, C9H13FN4O3S

Frequencies (harmonic, cm-1): 20, 38, 84, 84, 106, 133, 146, 221, 232, 239, 258, 267, 280, 309, 352, 380, 393, 425, 444, 482, 513, 532, 573, 587, 645, 703, 714, 733, 738, 746, 759, 866, 876, 926, 954, 977, 999, 1008, 1025, 1026, 1056, 1074, 1082, 1086, 1100, 1107, 1131, 1140, 1161, 1171, 1203, 1237, 1245, 1262, 1272, 1290, 1301, 1322, 1338, 1341, 1362, 1366, 1384, 1389, 1397, 1401, 1430, 1449, 1477, 1480, 1497, 1506, 1516, 1597, 2995, 3006, 3022, 3042, 3050, 3058, 3066, 3106, 3112, 3119, 3156, 3571, 3820
Zero-point energy: 151.7 kcal/mol
Entropy at 298.15 K (vibrations below 60 cm^-1 counted as 60): 524.0 J/(mol K)
Rotational constants (GHz): 0.558, 0.321, 0.235

O[C@H]1CC[C@@]2(F)SCO[C@H]2[C@H]1OCc1nnn[nH]1, C9H13FN4O3S

Frequencies (harmonic, cm-1): 29, 65, 76, 110, 121, 142, 165, 215, 224, 243, 252, 274, 292, 313, 350, 386, 408, 442, 468, 524, 534, 548, 579, 624, 677, 726, 729, 734, 749, 810, 822, 886, 904, 928, 952, 960, 970, 1002, 1006, 1024, 1051, 1060, 1076, 1090, 1095, 1103, 1113, 1143, 1174, 1178, 1204, 1228, 1246, 1260, 1267, 1296, 1304, 1327, 1332, 1354, 1363, 1378, 1385, 1394, 1404, 1415, 1427, 1469, 1480, 1481, 1490, 1502, 1516, 1600, 3000, 3032, 3034, 3048, 3058, 3059, 3072, 3110, 3113, 3122, 3160, 3406, 3724
Zero-point energy: 152.1 kcal/mol
Entropy at 298.15 K (vibrations below 60 cm^-1 counted as 60): 516.8 J/(mol K)
Rotational constants (GHz): 0.969, 0.206, 0.202

O[C@H]1CC[C@@H]2CCC[C@H]2C1, C9H16O

Frequencies (harmonic, cm-1): 71, 122, 171, 251, 263, 283, 327, 360, 391, 466, 499, 505, 610, 642, 771, 791, 842, 874, 913, 921, 929, 974, 996, 1024, 1041, 1061, 1074, 1082, 1121, 1132, 1147, 1155, 1204, 1216, 1230, 1262, 1265, 1289, 1299, 1307, 1318, 1327, 1334, 1345, 1348, 1373, 1400, 1408, 1411, 1441, 1488, 1493, 1495, 1501, 1505, 1521, 2970, 2976, 2986, 3017, 3021, 3030, 3037, 3040, 3064, 3066, 3075, 3085, 3088, 3096, 3114, 3837
Zero-point energy: 150.2 kcal/mol
Entropy at 298.15 K (vibrations below 60 cm^-1 counted as 60): 391.4 J/(mol K)
Rotational constants (GHz): 2.724, 0.917, 0.727

O[C@H]1CC[C@@H]2CCC[C@@H]2C1, C9H16O

Frequencies (harmonic, cm-1): 81, 132, 166, 261, 270, 295, 313, 353, 374, 456, 513, 599, 652, 675, 779, 795, 827, 856, 895, 908, 927, 949, 999, 1019, 1044, 1052, 1062, 1069, 1102, 1106, 1128, 1176, 1203, 1222, 1227, 1252, 1259, 1287, 1298, 1309, 1327, 1337, 1341, 1347, 1350, 1365, 1392, 1404, 1410, 1448, 1487, 1492, 1495, 1503, 1506, 1524, 2987, 3018, 3020, 3022, 3034, 3037, 3048, 3053, 3065, 3067, 3076, 3082, 3085, 3094, 3114, 3839
Zero-point energy: 150.5 kcal/mol
Entropy at 298.15 K (vibrations below 60 cm^-1 counted as 60): 388.2 J/(mol K)
Rotational constants (GHz): 2.642, 0.967, 0.831